## Calculated bonds broken and formed (gas phase, 298.15 K, bond dissociation enthalpies in kJ/mol, ±2 kJ/mol)

CC(=O)OCCCCCc1ccccc1 + N → CC(=O)OCCN + CCCc1ccccc1: ΔH 43.6 kJ/mol
  broken: C-C in CC(=O)OCCCCCc1ccccc1 383.8, N-H in N 448.6
  formed: C-N in CC(=O)OCCN 364.3, C-H in CCCc1ccccc1 424.5

CC(=O)OCCCCOC(C)=O + Cl → CC(=O)OCCCC(Cl)OC(C)=O + [H][H]: ΔH 56.4 kJ/mol
  broken: C-H in CC(=O)OCCCCOC(C)=O 411.6, Cl-H in Cl 431.1
  formed: C-Cl in CC(=O)OCCCC(Cl)OC(C)=O 350.9, H-H in [H][H] 435.4

CC(=O)OCCCC[N+](=O)[O-] + [H][H] → CC[N+](=O)[O-] + CCOC(C)=O: ΔH -37.3 kJ/mol
  broken: C-C in CC(=O)OCCCC[N+](=O)[O-] 388.5, H-H in [H][H] 435.4
  formed: C-H in CC[N+](=O)[O-] 430.7, C-H in CCOC(C)=O 430.5

CC(C)(C)CCCCC(F)(F)F + S → CS + CC(C)CCCCC(F)(F)F: ΔH 28.1 kJ/mol
  broken: C-C in CC(C)(C)CCCCC(F)(F)F 363.7, S-H in S 380.5
  formed: C-S in CS 311.1, C-H in CC(C)CCCCC(F)(F)F 405.0

CC(C)(C)CCCCC(N)=O + F → NC(=O)CCCF + CC(C)(C)C: ΔH 35.8 kJ/mol
  broken: C-C in CC(C)(C)CCCCC(N)=O 372.8, F-H in F 570.3
  formed: C-F in NC(=O)CCCF 478.4, C-H in CC(C)(C)C 428.9

CC(C)(C)CCCCCl + [H][H] → C + CC(C)CCCCCl: ΔH -43.8 kJ/mol
  broken: C-C in CC(C)(C)CCCCCl 364.3, H-H in [H][H] 435.4
  formed: C-H in C 438.0, C-H in CC(C)CCCCCl 405.5